## Effects of one substituent (calculated, gas phase, 298.15 K, ±2 kJ/mol)

### Bond dissociation enthalpy

substituent    molecule                 product                           bond dissociation enthalpy (kJ/mol)
nitro          COC(=O)CCCC[N+](=O)[O-]  COC(=O)CC[CH]C[N+](=O)[O-] + [H]  417
acetoxy        COC(=O)CCCCOC(C)=O       COC(=O)CC[CH]COC(C)=O + [H]       417
tert-butyl     COC(=O)CCCCC(C)(C)C      COC(=O)CC[CH]CC(C)(C)C + [H]      411
hydroxymethyl  COC(=O)CCCCCO            COC(=O)CC[CH]CCO + [H]            409
hydroxy        COC(=O)CCCCO             COC(=O)CC[CH]CO + [H]             405
bromo          COC(=O)CCCCBr            COC(=O)CC[CH]CBr + [H]            403
vinyl          C=CCCCCC(=O)OC           C=CC[CH]CCC(=O)OC + [H]           417
ethyl          CCCCCCC(=O)OC            CCC[CH]CCC(=O)OC + [H]            415
amino          COC(=O)CCCCN             COC(=O)CC[CH]CN + [H]             413
methylthio     COC(=O)CCCCSC            COC(=O)CC[CH]CSC + [H]            409
mercapto       COC(=O)CCCCS             COC(=O)CC[CH]CS + [H]             410
formyl         COC(=O)CCCCC=O           COC(=O)CC[CH]CC=O + [H]           416

substituent  molecule                    product                             bond dissociation enthalpy (kJ/mol)
methylthio   CSc1cccc(NCC(C)C)c1         CSc1[c]ccc(NCC(C)C)c1 + [H]         474
bromo        CC(C)CNc1cccc(Br)c1         CC(C)CNc1cc[c]c(Br)c1 + [H]         482
carboxy      CC(C)CNc1cccc(C(=O)O)c1     CC(C)CNc1cc[c]c(C(=O)O)c1 + [H]     481
vinyl        C=Cc1cccc(NCC(C)C)c1        C=Cc1[c]ccc(NCC(C)C)c1 + [H]        475
isopropyl    CC(C)CNc1cccc(C(C)C)c1      CC(C)CNc1cc[c]c(C(C)C)c1 + [H]      473
chloro       CC(C)CNc1cccc(Cl)c1         CC(C)CNc1cc[c]c(Cl)c1 + [H]         483
hydroxy      CC(C)CNc1cccc(O)c1          CC(C)CNc1cc[c]c(O)c1 + [H]          479
amino        CC(C)CNc1cccc(N)c1          CC(C)CNc1cc[c]c(N)c1 + [H]          478
ethyl        CCc1cccc(NCC(C)C)c1         CCc1[c]ccc(NCC(C)C)c1 + [H]         475
cyano        CC(C)CNc1cccc(C#N)c1        CC(C)CNc1cc[c]c(C#N)c1 + [H]        484
benzyl       CC(C)CNc1cccc(Cc2ccccc2)c1  CC(C)CNc1cc[c]c(Cc2ccccc2)c1 + [H]  475
carbamoyl    CC(C)CNc1cccc(C(N)=O)c1     CC(C)CNc1cc[c]c(C(N)=O)c1 + [H]     469

### Proton affinity

substituent      molecule                product                     proton affinity (kJ/mol)
methylthio       CSCOc1cccc(N)c1         CSC[OH+]c1cccc(N)c1         822
acetoxy          CC(=O)OCOc1cccc(N)c1    CC(=O)OC[OH+]c1cccc(N)c1    827
isopropyl        CC(C)COc1cccc(N)c1      CC(C)C[OH+]c1cccc(N)c1      826
hydroxymethyl    Nc1cccc(OCCO)c1         Nc1cccc([OH+]CCO)c1         837
vinyl            C=CCOc1cccc(N)c1        C=CC[OH+]c1cccc(N)c1        823
methoxycarbonyl  COC(=O)COc1cccc(N)c1    COC(=O)C[OH+]c1cccc(N)c1    838
fluoro           Nc1cccc(OCF)c1          Nc1cccc([OH+]CF)c1          766
hydroxy          Nc1cccc(OCO)c1          Nc1cccc([OH+]CO)c1          806
cyano            N#CCOc1cccc(N)c1        N#CC[OH+]c1cccc(N)c1        751
bromo            Nc1cccc(OCBr)c1         Nc1cccc([OH+]CBr)c1         770
benzyl           Nc1cccc(OCCc2ccccc2)c1  Nc1cccc([OH+]CCc2ccccc2)c1  850
formyl           Nc1cccc(OCC=O)c1        Nc1cccc([OH+]CC=O)c1        816